Bonds broken and formed (computed, isolated molecules, 298.15 K, bond dissociation enthalpies in kJ/mol, from a machine-learned potential, ±2 kJ/mol):

COC(C)CF + water, O → methyl hydroperoxide, COO + CCCF
Broken: O-C in COC(C)CF 358, O-H in water, O 496
Formed: O-O in methyl hydroperoxide, COO 184, C-H in CCCF 417
ΔH = 854 - 601 = 253 kJ/mol

CC(CS)CS(C)(=O)=O + hydrogen chloride, Cl → CC(Cl)CS + dimethyl sulfone, CS(C)(=O)=O
Broken: C-C in CC(CS)CS(C)(=O)=O 379, Cl-H in hydrogen chloride, Cl 431
Formed: C-Cl in CC(Cl)CS 352, C-H in dimethyl sulfone, CS(C)(=O)=O 438
ΔH = 810 - 790 = 20 kJ/mol

COC(=O)CC(=O)CS + hydrogen, [H][H] → O=CCC(=O)CS + methanol, CO
Broken: C-O in COC(=O)CC(=O)CS 421, H-H in hydrogen, [H][H] 435
Formed: C-H in O=CCC(=O)CS 371, O-H in methanol, CO 438
ΔH = 856 - 809 = 47 kJ/mol

NCCC=CCC(N)=O + chloromethane, CCl → CCCC=CCC(N)=O + NCl
Broken: C-N in NCCC=CCC(N)=O 371, C-Cl in chloromethane, CCl 350
Formed: C-C in CCCC=CCC(N)=O 376, N-Cl in NCl 256
ΔH = 721 - 632 = 89 kJ/mol

ClCCCCBr + hydrogen bromide, Br → BrCCBr + chloroethane, CCCl
Broken: C-C in ClCCCCBr 367, Br-H in hydrogen bromide, Br 365
Formed: C-Br in BrCCBr 287, C-H in chloroethane, CCCl 425
ΔH = 732 - 712 = 20 kJ/mol